## Reaction enthalpies from bond strengths (calculated, gas phase, 298.15 K, bond dissociation enthalpies in kcal/mol, machine-learned potential, ±0.5 kcal/mol)

Fc1ccno1 + ammonia (N) -> Nc1cnoc1F + hydrogen ([H][H]); broken C-H in Fc1ccno1 123.1, N-H in ammonia (N) 107.2; formed C-N in Nc1cnoc1F 107.9, H-H in hydrogen ([H][H]) 104.1; ΔH 230.3 - 212.0 = 18.3 kcal/mol

CC(C)(C)C(CN)CCO + water (O) -> hydroxylamine (NO) + CC(CCO)C(C)(C)C; broken N-C in CC(C)(C)C(CN)CCO 86.7, O-H in water (O) 118.6; formed N-O in hydroxylamine (NO) 63.6, C-H in CC(CCO)C(C)(C)C 100.0; ΔH 205.3 - 163.6 = 41.7 kcal/mol